## Computed electron affinities of radicals (gas phase, 298.15 K, ±0.5 kcal/mol)

radical: anion | electron affinity (kcal/mol)
N#C[CH]COCC1CCC1: N#C[CH-]COCC1CCC1 | 43.4
NCC1CC([S])CCC1CO: NCC1CC([S-])CCC1CO | 53.2
NCC1CC(S)CCC1C[O]: NCC1CC(S)CCC1C[O-] | 54.5
[CH2]S(=O)(=O)c1nccc(C(=O)O)n1: [CH2-]S(=O)(=O)c1nccc(C(=O)O)n1 | 65.4
CS(=O)(=O)c1nccc(C([O])=O)n1: CS(=O)(=O)c1nccc(C(=O)[O-])n1 | 101.9